Tautomeric equilibria (calculated, gas phase, 298.15 K, machine-learned potential, ±2 kJ/mol)

tautomer A                tautomer B                    ΔH (A to B) (kJ/mol)  ΔG (A to B) (kJ/mol)  B at equilibrium (%)
CC#CCC(=O)OC(=O)CP(C)C    CC#CC=C(O)OC(O)=CP(C)C        131                   133                   <1
CC#CCC(=O)OC(=O)CP(C)C    CC#CCC(=O)OC(O)=CP(C)C        64                    65                    <1
CC#CCC(=O)OC(=O)CP(C)C    CC#CC=C(O)OC(=O)CP(C)C        44                    47                    <1
COC(C)C=O                 COC(C)=CO                     22                    24                    <1
CC(=O)NC(O)(C#N)CC(=O)O   C=C(O)NC(O)(C#N)C=C(O)O       205                   207                   <1
CC(=O)NC(O)(C#N)CC(=O)O   C=C(O)NC(O)(C#N)CC(=O)O       113                   115                   <1
CC(=O)NC(O)(C#N)CC(=O)O   CC(=O)NC(O)(C#N)C=C(O)O       87                    87                    <1
CC(=O)NC(O)(C#N)CC(=O)O   CC(O)=NC(O)(C#N)C=C(O)O       125                   127                   <1
CN(C)CC(=O)C=CCC(N)=O     CN(C)C=C(O)C=CCC(=N)O         76                    78                    <1
CN(C)CC(=O)C=CCC(N)=O     CN(C)CC(O)=CC=CC(=N)O         73                    72                    <1
CN(C)CC(=O)C=CCC(N)=O     CN(C)CC(=O)C=CCC(=N)O         55                    52                    <1
CN(C)CC(=O)C=CCC(N)=O     CN(C)CC(=O)CC=CC(N)=O         8                     0                     47
Nc1nc2ccc(C3CC3)cc2[nH]1  Nc1nc2cc(C3CC3)ccc2[nH]1      0                     -1                    57
Nc1nc2ccc(C3CC3)cc2[nH]1  N=c1[nH]c2ccc(C3CC3)cc2[nH]1  26                    23                    <1
CSCOC(=O)CC(C)C           CSCOC(O)=CC(C)C               119                   119                   <1
CC(=O)NC1CCN1             CC(O)=NC1CCN1                 36                    42                    <1
CC(=O)NC1CCN1             C=C(O)NC1CCN1                 93                    101                   <1
C[Si](C)(C)COCOCC(=O)O    C[Si](C)(C)COCOC=C(O)O        99                    100                   <1